Proton affinities of C=CCOCC=CC (calculated, gas phase, 298.15 K, ±0.02 eV)

ion formed: atom, proton affinity (eV)
C=CC[OH+]CC=CC: O, 8.785